Calculated bond dissociation enthalpy by substituent (gas phase, 298.15 K, from a machine-learned potential, ±2 kJ/mol)

substituent: molecule, product, bond dissociation enthalpy (kJ/mol)
4-aminophenyl: Cc1ccc(CPc2ccc(N)cc2)cc1, [CH2]c1ccc(C)cc1 + Nc1ccc([PH])cc1, 237.9
phenyl: Cc1ccc(CPc2ccccc2)cc1, [CH2]c1ccc(C)cc1 + [PH]c1ccccc1, 241.4
H: Cc1ccc(CP)cc1, [CH2]c1ccc(C)cc1 + [PH2], 247.0
fluoromethyl: Cc1ccc(CPCF)cc1, [CH2]c1ccc(C)cc1 + FC[PH], 262.3
carbamoyl: Cc1ccc(CPC(N)=O)cc1, [CH2]c1ccc(C)cc1 + NC(=O)[PH], 263.4
methoxycarbonyl: COC(=O)PCc1ccc(C)cc1, COC(=O)[PH] + [CH2]c1ccc(C)cc1, 263.7